# Vibrations (computed, isolated molecules, harmonic)

## CC(=O)NCOC(=O)/C=C\c1ccc(Cl)cc1, C12H12ClNO3

Frequencies (harmonic, cm-1): 27, 34, 59, 76, 82, 97, 118, 142, 192, 194, 208, 246, 311, 320, 364, 383, 419, 462, 486, 490, 493, 562, 589, 610, 637, 649, 674, 696, 738, 764, 804, 822, 833, 850, 863, 899, 969, 977, 992, 994, 1007, 1034, 1062, 1092, 1120, 1126, 1167, 1200, 1210, 1234, 1280, 1308, 1322, 1333, 1352, 1410, 1418, 1433, 1444, 1476, 1493, 1498, 1512, 1530, 1610, 1641, 1678, 1766, 1776, 3048, 3120, 3122, 3154, 3170, 3181, 3183, 3188, 3198, 3213, 3214, 3605
Zero-point energy: 587 kJ/mol
Entropy at 298.15 K (vibrations below 60 cm^-1 counted as 60): 538.2 J/(mol K)
Rotational constants (GHz): 0.601, 0.340, 0.244

## COc1cc(C#N)c(OC)c(CN)c1C(=O)c1ccsn1, C14H13N3O3S

Frequencies (harmonic, cm-1): 30, 38, 48, 58, 74, 83, 110, 123, 125, 139, 144, 175, 182, 202, 224, 235, 269, 281, 300, 315, 355, 368, 383, 409, 434, 488, 493, 510, 519, 550, 597, 613, 652, 663, 671, 724, 756, 769, 800, 825, 838, 858, 866, 879, 900, 918, 954, 982, 1018, 1031, 1078, 1080, 1100, 1156, 1181, 1190, 1195, 1215, 1219, 1233, 1266, 1293, 1298, 1326, 1368, 1378, 1427, 1444, 1454, 1483, 1489, 1503, 1506, 1511, 1518, 1520, 1522, 1525, 1620, 1648, 1661, 1723, 2280, 3005, 3027, 3030, 3099, 3110, 3113, 3159, 3165, 3230, 3240, 3257, 3490, 3579
Zero-point energy: 669 kJ/mol
Entropy at 298.15 K (vibrations below 60 cm^-1 counted as 60): 618.6 J/(mol K)
Rotational constants (GHz): 0.477, 0.196, 0.162

## OCC[C@H]1C[C@@H]1/C=C\S, C7H12OS

Frequencies (harmonic, cm-1): 18, 90, 112, 139, 169, 212, 253, 288, 371, 383, 411, 486, 528, 614, 681, 746, 779, 835, 857, 899, 936, 950, 960, 1008, 1039, 1060, 1085, 1102, 1120, 1138, 1170, 1217, 1223, 1233, 1273, 1326, 1363, 1381, 1410, 1419, 1444, 1476, 1502, 1511, 1655, 2721, 3018, 3023, 3074, 3094, 3124, 3136, 3156, 3161, 3208, 3227, 3793
Zero-point energy: 464 kJ/mol
Entropy at 298.15 K (vibrations below 60 cm^-1 counted as 60): 417.3 J/(mol K)
Rotational constants (GHz): 1.527, 1.219, 0.733

## NC(=O)[C@]12OCO[C@@H]1CC[C@H]2OC(=O)c1ncc2nscc2n1, C13H12N4O5S

Frequencies (harmonic, cm-1): 14, 23, 38, 60, 73, 89, 108, 131, 175, 195, 218, 235, 244, 264, 290, 315, 348, 373, 406, 416, 423, 427, 460, 505, 519, 525, 531, 584, 610, 618, 642, 662, 692, 697, 736, 745, 756, 777, 797, 816, 833, 839, 858, 874, 895, 914, 918, 948, 950, 967, 1013, 1018, 1057, 1084, 1100, 1109, 1138, 1153, 1178, 1187, 1195, 1215, 1230, 1237, 1256, 1257, 1285, 1298, 1316, 1336, 1346, 1360, 1391, 1408, 1414, 1422, 1427, 1470, 1476, 1517, 1521, 1529, 1543, 1598, 1616, 1756, 1807, 2977, 3036, 3084, 3098, 3125, 3138, 3152, 3163, 3178, 3256, 3596, 3734
Zero-point energy: 678 kJ/mol
Entropy at 298.15 K (vibrations below 60 cm^-1 counted as 60): 587.3 J/(mol K)
Rotational constants (GHz): 0.582, 0.124, 0.117

## NC(=O)[C@]12OCO[C@@H]1CC[C@@H]2OC(=O)c1ncc2nscc2n1, C13H12N4O5S

Frequencies (harmonic, cm-1): 11, 28, 36, 56, 70, 89, 120, 132, 166, 180, 196, 203, 238, 258, 292, 304, 351, 370, 385, 417, 427, 446, 449, 502, 522, 531, 533, 563, 586, 625, 641, 657, 661, 699, 719, 737, 745, 773, 798, 814, 832, 839, 858, 882, 897, 921, 941, 951, 966, 967, 992, 1035, 1067, 1083, 1096, 1105, 1140, 1161, 1181, 1188, 1200, 1214, 1231, 1235, 1258, 1259, 1275, 1299, 1319, 1326, 1347, 1360, 1393, 1414, 1416, 1427, 1428, 1455, 1480, 1512, 1521, 1530, 1542, 1599, 1616, 1767, 1798, 2952, 3042, 3092, 3098, 3099, 3120, 3149, 3169, 3178, 3257, 3600, 3740
Zero-point energy: 677 kJ/mol
Entropy at 298.15 K (vibrations below 60 cm^-1 counted as 60): 591.7 J/(mol K)
Rotational constants (GHz): 0.576, 0.118, 0.106